# Reaction enthalpies from bond strengths, calculated (isolated molecules, 298.15 K, bond dissociation enthalpies in kJ/mol, machine-learned potential, ±2 kJ/mol)

CCC(Cl)CC(C)=O + hydrogen sulfide (S) -> CC(=O)CS + CCCCl: ΔH 31 kJ/mol
  broken: C-C in CCC(Cl)CC(C)=O 346, S-H in hydrogen sulfide (S) 380
  formed: C-S in CC(=O)CS 286, C-H in CCCCl 409